Computed conformers (isolated molecules, atoms numbered as in the SMILES, hydrogens last, machine-learned potential, ±0.1 kcal/mol):

**N#CC/C=N\CS**

conformer: shape | ΔE (kcal/mol)
- 1: C2-C3-C4-N5 178°; C4-N5-C6-S7 80°; N5-C6-S7-H13 57° | 0.00
- 2: C2-C3-C4-N5 108°; C4-N5-C6-S7 98°; N5-C6-S7-H13 -68° | 2.09
- 3: C2-C3-C4-N5 121°; C4-N5-C6-S7 81°; N5-C6-S7-H13 175° | 2.18

**Cc1ccc(-c2ccc(O)o2)cc1**

- 1: C4-C5-C6-C7 0°; C8-C9-O10-H21 -179° | 0.00
- 2: C4-C5-C6-C7 179°; C8-C9-O10-H21 1° | 0.69

**Br[C@@]12CC[C@@H]1Cc1snnc1C2**

conformer: shape; ΔE (kcal/mol)
- 1: differs in other angles; 0.00
- 2: differs in other angles; 1.03